Calculated positions (Å) and forces (meV/Å, ±9), a distorted molecule. Atoms in the order of the SMILES, hydrogens last

# O=C[C@H]1C=CCC[C@@H]1c1ccncc1

Energy above the relaxed shape: 440 meV

{"atoms": ["O", "C", "C", "C", "C", "C", "C", "C", "C", "C", "C", "N", "C", "C", "H", "H", "H", "H", "H", "H", "H", "H", "H", "H", "H", "H", "H"],
 "positions": [[-1.532, -2.857, 1.641], [-0.325, -2.637, 1.489], [0.315, -1.395, 0.901], [1.304, -1.849, -0.124], [1.191, -1.524, -1.441], [0.029, -0.742, -1.972], [-1.18, -0.8, -0.993], [-0.758, -0.423, 0.384], [-0.317, 1.015, 0.452], [1.033, 1.439, 0.425], [1.301, 2.821, 0.452], [0.41, 3.779, 0.533], [-0.908, 3.342, 0.564], [-1.258, 2.04, 0.531], [0.386, -3.42, 1.801], [0.893, -0.936, 1.782], [2.17, -2.399, 0.215], [1.973, -1.855, -2.162], [-0.266, -1.19, -2.945], [0.323, 0.26, -2.161], [-1.583, -1.742, -0.987], [-1.958, -0.128, -1.388], [-1.612, -0.489, 1.029], [1.822, 0.697, 0.375], [2.371, 3.137, 0.425], [-1.628, 4.147, 0.622], [-2.317, 1.794, 0.552]],
 "forces": [[2046.0, 730.0, -443.0], [-1822.0, -789.0, 526.0], [-139.0, 264.0, 1215.0], [229.0, 593.0, -1611.0], [611.0, -583.0, 743.0], [-900.0, -1679.0, -56.0], [1128.0, 2376.0, -1921.0], [898.0, 586.0, 900.0], [1643.0, 622.0, -25.0], [-1368.0, -225.0, -21.0], [1773.0, -622.0, 92.0], [-1915.0, -306.0, -53.0], [2090.0, 1983.0, 39.0], [-1218.0, -1160.0, -144.0], [83.0, 61.0, -31.0], [-736.0, -465.0, -1075.0], [-14.0, -134.0, 49.0], [-632.0, 289.0, 707.0], [91.0, 353.0, 483.0], [230.0, 1034.0, -188.0], [-913.0, -2461.0, 10.0], [193.0, -81.0, 318.0], [-495.0, -268.0, 472.0], [93.0, 270.0, -43.0], [-948.0, -181.0, 9.0], [-105.0, -159.0, 20.0], [99.0, -51.0, 30.0]]}